Molecules relaxed and distorted: calculated positions (Å); atoms in the order of the SMILES, hydrogens last

c1cc(COC[C@@H]2CO2)ccn1

Relaxed:
atom  x (Å)   y (Å)   z (Å)
C1    -1.131  1.822   2.377
C2    -0.150  0.882   2.102
C3    -0.446  -0.168  1.235
C4    0.592   -1.210  0.908
O5    1.814   -0.638  0.459
C6    1.695   0.052   -0.769
C7    1.392   -0.855  -1.924
C8    0.708   -0.339  -3.108
O9    0.006   -1.145  -2.161
C10   -1.720  -0.211  0.686
C11   -2.638  0.776   1.033
N12   -2.365  1.785   1.861
H13   -0.924  2.647   3.047
H14   0.833   0.968   2.545
H15   0.192   -1.910  0.172
H16   0.857   -1.765  1.807
H17   0.922   0.826   -0.714
H18   2.660   0.531   -0.928
H19   2.043   -1.715  -2.035
H20   0.406   0.701   -3.129
H21   0.879   -0.805  -4.068
H22   -1.990  -0.990  -0.014
H23   -3.637  0.759   0.617

4.645 eV higher:
atom  x (Å)   y (Å)   z (Å)
C1    -1.206  1.997   2.236
C2    -0.187  0.991   2.103
C3    -0.348  -0.138  1.326
C4    0.682   -1.252  0.927
O5    1.681   -0.587  0.317
C6    1.749   0.111   -0.727
C7    1.420   -0.731  -1.918
C8    0.746   -0.285  -3.141
O9    0.076   -1.093  -2.119
C10   -1.751  -0.266  0.795
C11   -2.637  0.779   0.980
N12   -2.342  1.798   1.966
H13   -0.892  2.798   3.114
H14   0.809   0.974   2.508
H15   0.058   -1.874  0.061
H16   1.066   -1.705  1.789
H17   0.999   0.734   -0.663
H18   2.659   0.570   -0.785
H19   2.110   -1.709  -2.063
H20   0.374   0.740   -3.204
H21   0.691   -1.000  -4.163
H22   -1.978  -0.970  0.043
H23   -3.613  0.716   0.551

NC(=O)[C@@H]1CC[C@@H]1C=O

Relaxed:
atom  x (Å)   y (Å)   z (Å)
N1    1.167   -0.251  -2.155
C2    0.818   0.602   -1.152
O3    1.536   1.515   -0.787
C4    -0.564  0.363   -0.561
C5    -0.936  1.441   0.477
C6    -0.415  0.516   1.600
C7    -0.584  -0.661  0.617
C8    0.348   -1.829  0.655
O9    0.644   -2.487  -0.318
H10   2.130   -0.200  -2.440
H11   0.756   -1.170  -2.142
H12   -1.270  0.165   -1.365
H13   -2.015  1.570   0.532
H14   -0.439  2.398   0.356
H15   -0.971  0.475   2.533
H16   0.636   0.713   1.801
H17   -1.596  -1.068  0.701
H18   0.754   -2.093  1.648

3.119 eV higher:
atom  x (Å)   y (Å)   z (Å)
N1    1.129   -0.252  -2.086
C2    0.808   0.597   -1.047
O3    1.463   1.429   -0.665
C4    -0.687  0.307   -0.506
C5    -0.943  1.342   0.440
C6    -0.364  0.495   1.685
C7    -0.621  -0.694  0.604
C8    0.460   -1.796  0.602
O9    0.711   -2.384  -0.308
H10   2.181   -0.328  -2.381
H11   0.712   -1.055  -2.173
H12   -1.259  0.089   -1.365
H13   -2.045  1.412   0.603
H14   -0.287  2.556   0.200
H15   -0.959  0.420   2.526
H16   0.681   0.621   1.820
H17   -1.580  -1.095  0.819
H18   0.741   -2.172  1.614

C=C(C)[C@@H]1NC(=O)[C@H]1[S@](C)=O

0.426 eV higher:
atom  x (Å)   y (Å)   z (Å)
C1    0.609   0.565   2.715
C2    1.023   0.240   1.521
C3    2.134   -0.769  1.233
C4    0.493   0.873   0.256
N5    -0.569  1.840   0.402
C6    -1.492  1.212   -0.272
O7    -2.613  1.417   -0.640
C8    -0.513  -0.022  -0.519
S9    -0.114  -0.364  -2.187
C10   -1.734  -1.076  -2.635
O11   0.844   -1.459  -2.147
H12   -0.143  1.247   2.893
H13   1.026   0.044   3.580
H14   2.488   -1.276  2.170
H15   3.008   -0.273  0.796
H16   1.839   -1.536  0.561
H17   1.294   1.213   -0.421
H18   -0.549  2.796   0.777
H19   -0.845  -0.944  0.006
H20   -1.895  -1.991  -1.991
H21   -2.477  -0.369  -2.420
H22   -1.673  -1.317  -3.667

Relaxed:
atom  x (Å)   y (Å)   z (Å)
C1    0.604   0.534   2.720
C2    1.058   0.227   1.506
C3    2.142   -0.774  1.243
C4    0.493   0.845   0.265
N5    -0.560  1.851   0.421
C6    -1.512  1.173   -0.280
O7    -2.635  1.432   -0.623
C8    -0.557  -0.019  -0.489
S9    -0.134  -0.361  -2.202
C10   -1.724  -1.074  -2.616
O11   0.862   -1.458  -2.168
H12   -0.187  1.257   2.861
H13   1.014   0.058   3.600
H14   2.449   -1.269  2.161
H15   3.013   -0.287  0.802
H16   1.810   -1.525  0.524
H17   1.298   1.176   -0.396
H18   -0.542  2.797   0.761
H19   -0.834  -0.950  0.005
H20   -1.863  -1.970  -2.012
H21   -2.499  -0.335  -2.413
H22   -1.698  -1.332  -3.671

C=CC/C=C/C=C\C=C\N(C)C

0.527 eV higher:
atom  x (Å)   y (Å)   z (Å)
C1    5.266   -1.491  -2.614
C2    3.968   -1.315  -2.217
C3    3.352   -0.063  -1.739
C4    2.901   -0.170  -0.282
C5    1.620   -0.053  0.075
C6    1.158   -0.246  1.437
C7    -0.102  -0.122  1.862
C8    -1.261  0.147   1.069
C9    -2.503  0.222   1.579
N10   -3.733  0.355   0.927
C11   -3.675  0.725   -0.424
C12   -4.734  1.029   1.649
H13   5.644   -2.433  -2.968
H14   5.917   -0.615  -2.621
H15   3.274   -2.189  -2.239
H16   4.126   0.707   -1.816
H17   2.547   0.248   -2.354
H18   3.626   -0.433  0.426
H19   0.881   0.137   -0.665
H20   1.894   -0.432  2.144
H21   -0.323  -0.277  2.878
H22   -1.168  0.242   -0.030
H23   -2.625  0.040   2.706
H24   -3.082  -0.072  -0.964
H25   -4.656  0.730   -0.864
H26   -3.154  1.670   -0.601
H27   -5.741  0.877   1.233
H28   -4.781  0.697   2.696
H29   -4.617  2.156   1.738

Relaxed:
atom  x (Å)   y (Å)   z (Å)
C1    5.235   -1.477  -2.625
C2    3.969   -1.342  -2.234
C3    3.370   -0.062  -1.725
C4    2.890   -0.198  -0.311
C5    1.608   -0.085  0.067
C6    1.157   -0.242  1.435
C7    -0.121  -0.146  1.862
C8    -1.285  0.140   1.054
C9    -2.517  0.197   1.605
N10   -3.715  0.374   0.948
C11   -3.654  0.709   -0.455
C12   -4.754  1.059   1.689
H13   5.619   -2.424  -2.974
H14   5.917   -0.637  -2.608
H15   3.308   -2.202  -2.254
H16   4.123   0.728   -1.793
H17   2.529   0.231   -2.359
H18   3.644   -0.427  0.437
H19   0.866   0.136   -0.694
H20   1.925   -0.457  2.168
H21   -0.308  -0.295  2.919
H22   -1.158  0.301   -0.007
H23   -2.624  0.057   2.675
H24   -3.096  -0.054  -0.995
H25   -4.665  0.744   -0.854
H26   -3.172  1.681   -0.629
H27   -5.719  0.866   1.225
H28   -4.780  0.681   2.709
H29   -4.594  2.144   1.725